# Calculated geometry of CC(C)/C=C\C=N\CCO, C8H15NO (isolated molecules, Å, at the energy minimum)

25
CC(C)/C=C\C=N\CCO
C 0.7870 3.1987 -0.3257
C -0.2936 2.2429 0.1784
C -1.4646 3.0260 0.7709
C -0.7779 1.3824 -0.9489
C -0.7351 0.0455 -1.0508
C -0.1887 -0.8605 -0.0512
N -0.1968 -2.1219 -0.2393
C 0.3808 -2.9592 0.7953
C 1.3459 -3.9314 0.1406
O 0.6902 -4.7190 -0.8306
H 0.3919 3.8331 -1.1210
H 1.6428 2.6546 -0.7224
H 1.1319 3.8462 0.4800
H 0.1369 1.6205 0.9634
H -1.9212 3.6595 0.0086
H -1.1248 3.6689 1.5826
H -2.2322 2.3571 1.1572
H -1.2175 1.9324 -1.7768
H -1.1314 -0.4375 -1.9347
H 0.2273 -0.4358 0.8668
H -0.4265 -3.5327 1.2548
H 0.8894 -2.3757 1.5726
H 2.1753 -3.3728 -0.3058
H 1.7549 -4.6135 0.8839
H 0.1560 -4.1080 -1.3480

Rotational constants (GHz): 3.567, 0.407, 0.405